Vibrations (calculated, isolated molecules, harmonic):

C[C@@H]1C[C@@H]1NC(=O)Nc1ccnc2ccc(C(N)=O)c(N(C)C)c12, C17H21N5O2

Harmonic vibrations (cm^-1): 27, 33, 57, 71, 72, 75, 80, 85, 127, 146, 169, 173, 179, 195, 204, 214, 229, 241, 256, 270, 291, 304, 316, 329, 350, 406, 422, 433, 444, 461, 502, 508, 538, 545, 563, 584, 589, 604, 618, 661, 718, 727, 739, 755, 775, 777, 824, 831, 848, 854, 860, 884, 899, 905, 924, 943, 963, 988, 997, 1004, 1057, 1060, 1077, 1082, 1094, 1095, 1111, 1123, 1160, 1162, 1166, 1183, 1191, 1200, 1207, 1226, 1248, 1264, 1291, 1319, 1335, 1352, 1359, 1384, 1393, 1395, 1413, 1434, 1441, 1445, 1462, 1466, 1476, 1484, 1493, 1498, 1507, 1514, 1524, 1538, 1544, 1581, 1607, 1622, 1646, 1656, 1746, 1759, 3019, 3026, 3039, 3086, 3095, 3109, 3115, 3122, 3125, 3125, 3145, 3164, 3166, 3184, 3215, 3239, 3258, 3353, 3603, 3641, 3746
Zero-point energy: 972 kJ/mol
Entropy at 298.15 K (vibrations below 60 cm^-1 counted as 60): 662.7 J/(mol K)
Rotational constants (GHz): 0.341, 0.186, 0.133

C[C@@H]1C[C@H]1NC(=O)Nc1ccnc2ccc(C(N)=O)c(N(C)C)c12, C17H21N5O2

Harmonic vibrations (cm^-1): 24, 37, 60, 65, 73, 78, 82, 92, 114, 148, 172, 177, 188, 203, 212, 229, 236, 253, 256, 276, 293, 298, 317, 329, 351, 396, 403, 423, 434, 455, 494, 506, 528, 542, 563, 584, 590, 607, 618, 660, 717, 722, 735, 758, 777, 805, 811, 829, 840, 851, 858, 875, 899, 908, 913, 929, 986, 987, 994, 1036, 1055, 1061, 1077, 1090, 1094, 1101, 1119, 1124, 1137, 1162, 1166, 1184, 1191, 1205, 1223, 1228, 1247, 1251, 1290, 1317, 1332, 1345, 1354, 1372, 1386, 1395, 1412, 1430, 1443, 1446, 1464, 1466, 1476, 1482, 1491, 1500, 1502, 1516, 1523, 1537, 1543, 1577, 1608, 1622, 1646, 1656, 1746, 1763, 3017, 3028, 3033, 3089, 3093, 3106, 3110, 3113, 3124, 3128, 3144, 3164, 3169, 3184, 3215, 3236, 3256, 3368, 3604, 3644, 3747
Zero-point energy: 972 kJ/mol
Entropy at 298.15 K (vibrations below 60 cm^-1 counted as 60): 661.0 J/(mol K)
Rotational constants (GHz): 0.325, 0.202, 0.145

COC[C@@H](O)[C@@H](O)Cc1ccc(F)cc1, C11H15FO3

Harmonic vibrations (cm^-1): 35, 40, 46, 69, 100, 113, 122, 182, 212, 234, 278, 306, 349, 358, 370, 411, 425, 429, 435, 477, 490, 513, 572, 603, 645, 729, 781, 835, 844, 860, 889, 927, 960, 976, 980, 1030, 1035, 1073, 1098, 1114, 1121, 1152, 1177, 1181, 1185, 1202, 1233, 1235, 1239, 1264, 1272, 1300, 1312, 1321, 1337, 1362, 1382, 1391, 1427, 1448, 1480, 1486, 1493, 1501, 1510, 1523, 1552, 1641, 1659, 2989, 2993, 3003, 3013, 3052, 3061, 3071, 3115, 3143, 3179, 3180, 3215, 3215, 3804, 3805
Zero-point energy: 653 kJ/mol
Entropy at 298.15 K (vibrations below 60 cm^-1 counted as 60): 519.0 J/(mol K)
Rotational constants (GHz): 1.956, 0.203, 0.198

c1cn(CSc2ccnc3nn[nH]c23)cn1, C9H8N6S

Harmonic vibrations (cm^-1): 27, 71, 91, 111, 125, 196, 200, 229, 289, 340, 369, 398, 499, 559, 567, 594, 616, 627, 668, 672, 702, 713, 740, 750, 804, 837, 857, 859, 886, 911, 922, 974, 978, 1000, 1041, 1044, 1079, 1091, 1137, 1194, 1212, 1260, 1265, 1293, 1306, 1319, 1336, 1382, 1394, 1397, 1416, 1441, 1472, 1528, 1532, 1541, 1602, 1642, 3072, 3140, 3181, 3205, 3250, 3258, 3279, 3568
Zero-point energy: 461 kJ/mol
Entropy at 298.15 K (vibrations below 60 cm^-1 counted as 60): 463.9 J/(mol K)
Rotational constants (GHz): 0.782, 0.467, 0.338

C=Cc1cccnn1, C6H6N2

Harmonic vibrations (cm^-1): 53, 198, 241, 371, 426, 464, 579, 637, 674, 767, 807, 838, 938, 956, 1009, 1020, 1029, 1050, 1064, 1114, 1176, 1195, 1289, 1314, 1407, 1462, 1479, 1596, 1629, 1683, 3158, 3190, 3193, 3203, 3216, 3249
Zero-point energy: 285 kJ/mol
Entropy at 298.15 K (vibrations below 60 cm^-1 counted as 60): 341.0 J/(mol K)
Rotational constants (GHz): 5.441, 1.636, 1.258

C=C(OC(F)(F)F)[C@@]1(/C=N/O)CC[C@H]2C[C@@H](Cl)[C@@]2(C(F)(F)F)N1, C12H13ClF6N2O2

Harmonic vibrations (cm^-1): 22, 34, 43, 51, 56, 69, 100, 120, 126, 134, 165, 196, 204, 216, 229, 242, 275, 303, 323, 354, 369, 385, 395, 411, 417, 427, 436, 472, 476, 504, 545, 566, 572, 588, 608, 613, 619, 632, 681, 695, 737, 742, 773, 786, 813, 872, 886, 889, 932, 946, 960, 972, 986, 991, 1014, 1023, 1062, 1092, 1105, 1115, 1130, 1163, 1196, 1200, 1217, 1225, 1228, 1239, 1249, 1255, 1270, 1278, 1294, 1297, 1304, 1314, 1323, 1357, 1377, 1397, 1409, 1437, 1457, 1483, 1496, 1501, 1541, 1701, 1711, 3046, 3062, 3084, 3095, 3100, 3119, 3135, 3143, 3153, 3196, 3291, 3560, 3841
Zero-point energy: 677 kJ/mol
Entropy at 298.15 K (vibrations below 60 cm^-1 counted as 60): 634.6 J/(mol K)
Rotational constants (GHz): 0.310, 0.200, 0.150